## Electron affinities of radicals (computed, gas phase, 298.15 K, ±3 kJ/mol)

radical: anion; electron affinity (kJ/mol)
CC(Oc1cnc(C(=O)O)c(CP(C)C)c1C[O])OC(F)(F)F: CC(Oc1cnc(C(=O)O)c(CP(C)C)c1C[O-])OC(F)(F)F; 301.9
CC(Oc1cnc(C([O])=O)c(CP(C)C)c1CO)OC(F)(F)F: CC(Oc1cnc(C(=O)[O-])c(CP(C)C)c1CO)OC(F)(F)F; 398.4
CC(OC1=N[N]C([N+](=O)[O-])=N1)Oc1ccccc1: CC(Oc1ccccc1)Oc1n[n-]c([N+](=O)[O-])n1; 399.1